**Calculated geometry (isolated molecules, Å, at the energy minimum)**

50
C18H27N5
N 3.643 2.414 -1.918
H -2.787 1.779 0.818
C 1.844 1.067 0.813
H 4.269 0.088 1.584
C -0.323 -1.425 1.363
H 0.606 0.608 -2.015
C -2.822 1.083 -0.020
H -0.086 1.059 0.296
C 2.632 0.061 -1.419
N -3.031 -0.272 0.479
H 5.164 2.849 1.852
H 2.472 2.525 2.170
C 4.119 1.098 1.963
H -0.655 3.274 0.701
N 0.674 1.716 0.429
H -1.311 -1.316 1.799
H 3.358 -0.697 -1.708
H 0.213 2.827 2.185
C -3.738 -1.942 -1.183
H 1.042 3.713 0.895
H 2.810 -0.818 0.625
C -1.382 -1.559 -0.785
H -4.361 0.299 1.958
H 4.979 2.126 0.423
H -1.886 1.137 -0.568
H -3.632 1.390 -0.696
H -0.016 -2.477 1.399
C -1.099 -2.481 -1.790
H -1.861 -3.844 -3.259
H -4.236 -3.385 -2.691
C 0.967 -1.005 -0.604
H 0.385 -0.830 1.939
H 1.158 -0.865 -2.858
C 0.301 2.940 1.097
C 1.219 -0.287 -1.940
C 3.186 1.370 -1.715
H -4.480 -1.399 1.475
H 1.318 -2.047 -0.667
C 2.135 -0.195 0.049
H 4.289 1.047 3.040
C -2.115 -3.132 -2.487
C -3.437 -2.877 -2.170
C -2.736 -1.258 -0.499
C -4.331 -0.385 1.110
C 2.727 1.588 1.690
N -0.354 -0.931 -0.019
H -4.772 -1.727 -0.959
H -0.073 -2.723 -2.025
H -5.163 -0.123 0.442
N 5.180 1.943 1.400
SMILES: CN/C(=C/CN)[C@@H]1[C@H](C#N)C[C@@H]1N(C)c1ccccc1N(C)C

50
C18H27N5
H -0.864 2.932 -2.706
H -2.908 -1.542 0.557
H -1.888 2.948 0.706
H 0.103 0.474 -4.237
H 1.407 0.219 4.645
H -0.447 2.002 -4.888
N 1.032 -0.477 2.662
H -4.257 -0.388 2.244
H -0.691 0.746 4.299
N 2.255 -1.348 -4.429
C -0.320 1.198 -1.657
C -1.164 0.249 3.466
H -1.068 0.901 0.201
H 1.958 1.629 -5.084
H 1.269 1.468 3.387
H -1.689 -2.213 -1.066
N 1.582 1.928 -4.192
C 0.160 1.554 -4.095
C -1.550 2.836 -0.321
H 1.746 -2.440 -1.313
H -2.421 2.813 -0.985
H -3.130 0.816 4.107
H 0.982 -0.045 0.409
H 1.166 -2.494 2.112
C 0.293 -0.181 -1.646
C 1.921 -1.439 -0.921
C 2.068 -0.880 -3.387
C 1.793 -0.385 -2.049
H 2.702 0.438 3.462
H -1.446 -3.390 0.237
H -0.312 -0.869 -2.240
N -0.751 1.636 -0.411
H 2.662 -1.776 2.727
C -3.180 -0.390 2.332
H 2.369 0.518 -1.868
N -0.247 -1.700 0.435
H 2.836 -1.433 -0.334
H -0.950 3.707 -0.583
C 0.672 -0.828 -0.276
C 1.622 0.460 3.595
C -0.944 -2.661 -0.397
C -0.411 1.951 -2.770
C -2.410 -1.054 1.381
C -2.553 0.283 3.365
C 1.581 -1.817 2.852
H 1.361 -2.199 3.857
H -0.220 -3.188 -1.014
H 1.669 2.935 -4.152
C -0.374 -0.436 2.542
C -1.015 -1.071 1.442
SMILES: CN/C(=C/CN)[C@H]1[C@H](C#N)C[C@@H]1N(C)c1ccccc1N(C)C

27
C12H12N2O
H 1.341 1.503 -0.773
H -1.001 -3.543 -1.451
C -0.576 0.649 -1.593
O -1.084 2.396 -2.760
C 0.463 1.602 -1.382
C 2.285 -0.013 2.647
C 0.078 2.655 -2.136
H -0.237 -2.244 0.258
H 2.142 -1.669 1.291
H -2.465 -3.259 -2.385
C 0.457 -0.358 1.088
H -0.009 2.460 2.934
H -1.101 1.114 1.182
C -0.183 -1.183 0.051
H 0.506 3.622 -2.330
C -0.143 0.807 1.578
H -2.402 -2.800 -0.668
H -1.921 -1.059 -2.678
C 0.471 1.562 2.570
C -1.832 -2.854 -1.601
C -0.704 -0.740 -1.116
H 2.164 1.742 3.882
H 3.227 -0.341 3.063
N -1.488 1.117 -2.413
C 1.672 -0.763 1.651
N -1.351 -1.560 -2.018
C 1.689 1.158 3.107
SMILES: CN/C(=C/c1ccccc1)c1ccon1